Enthalpies of isomers of C8H10N2O3 (computed, gas phase, 298.15 K, from a machine-learned potential, ±0.2 kcal/mol):

isomer                         relative enthalpy (kcal/mol)
CN(/C=C/c1ccco1)C[N+](=O)[O-]  0.0
CN(/C=C\c1ccco1)C[N+](=O)[O-]  3.8